**Vibrations, calculated (gas phase, harmonic)**

C=C[C@@H](N/C=C\C(F)(F)F)[N+](=O)[O-], C6H7F3N2O2

Harmonic vibrations (cm^-1): 14, 31, 48, 65, 95, 113, 218, 224, 272, 303, 333, 353, 449, 474, 528, 562, 579, 602, 622, 640, 696, 745, 763, 799, 853, 878, 969, 976, 997, 1023, 1068, 1104, 1172, 1203, 1249, 1284, 1291, 1313, 1330, 1368, 1390, 1453, 1461, 1539, 1626, 1695, 1741, 3099, 3162, 3181, 3197, 3233, 3257, 3622
Zero-point energy: 87.6 kcal/mol
Entropy at 298.15 K (vibrations below 60 cm^-1 counted as 60): 475.7 J/(mol K)
Rotational constants (GHz): 1.422, 0.416, 0.367

C=C[C@@H](N/C=C\C(F)(F)F)c1ccc(C#N)cc1, C13H11F3N2

Harmonic vibrations (cm^-1): 11, 22, 36, 46, 60, 85, 121, 136, 149, 209, 253, 261, 285, 303, 358, 404, 410, 436, 474, 494, 532, 541, 554, 566, 585, 605, 642, 654, 664, 722, 732, 770, 773, 832, 852, 857, 868, 964, 972, 982, 988, 993, 1022, 1039, 1075, 1093, 1129, 1156, 1164, 1199, 1208, 1222, 1235, 1278, 1290, 1307, 1323, 1335, 1341, 1370, 1438, 1449, 1456, 1519, 1547, 1613, 1660, 1692, 1723, 2282, 3013, 3152, 3166, 3172, 3178, 3195, 3210, 3212, 3238, 3246, 3619
Zero-point energy: 135.5 kcal/mol
Entropy at 298.15 K (vibrations below 60 cm^-1 counted as 60): 551.7 J/(mol K)
Rotational constants (GHz): 0.637, 0.217, 0.179

C=C[C@@H](N/C=C\C(F)F)B(O)O, C6H10BF2NO2

Harmonic vibrations (cm^-1): 20, 41, 55, 73, 97, 116, 187, 210, 272, 314, 334, 357, 446, 468, 531, 535, 554, 585, 613, 653, 671, 704, 726, 824, 863, 938, 954, 974, 975, 1023, 1027, 1032, 1044, 1051, 1089, 1169, 1201, 1209, 1277, 1321, 1337, 1372, 1394, 1406, 1452, 1456, 1461, 1516, 1686, 1709, 2992, 3121, 3152, 3168, 3176, 3230, 3244, 3571, 3802, 3856
Zero-point energy: 106.7 kcal/mol
Entropy at 298.15 K (vibrations below 60 cm^-1 counted as 60): 474.8 J/(mol K)
Rotational constants (GHz): 1.439, 0.510, 0.436

C=C[C@@H](N/C=C\C(F)F)C(=O)O, C7H9F2NO2

Harmonic vibrations (cm^-1): 40, 50, 69, 78, 95, 121, 182, 223, 284, 321, 350, 424, 448, 520, 536, 564, 584, 616, 626, 666, 726, 733, 782, 947, 957, 963, 976, 1021, 1031, 1032, 1066, 1122, 1137, 1193, 1234, 1284, 1316, 1328, 1352, 1386, 1401, 1408, 1438, 1487, 1551, 1689, 1717, 1820, 3024, 3124, 3156, 3183, 3183, 3214, 3254, 3607, 3769
Zero-point energy: 100.7 kcal/mol
Entropy at 298.15 K (vibrations below 60 cm^-1 counted as 60): 466.1 J/(mol K)
Rotational constants (GHz): 1.461, 0.520, 0.516